## Geometry and vibrations of CCOc1ncc(S(C)(=O)=O)c(C(=O)C2CCCCC2)n1, C14H20N2O4S, calculated (gas phase, Å, at the energy minimum)

41
CCOc1ncc(S(C)(=O)=O)c(C(=O)C2CCCCC2)n1
C 5.802 0.974 -0.275
C 4.509 1.740 -0.376
O 3.467 0.852 0.070
C 2.229 1.320 0.062
N 2.007 2.568 -0.340
C 0.734 2.964 -0.319
C -0.296 2.147 0.120
S -1.959 2.720 -0.025
C -2.433 3.179 1.607
O -1.904 3.911 -0.820
O -2.762 1.609 -0.442
C 0.061 0.849 0.513
C -0.925 -0.158 1.073
O -1.593 0.163 2.031
C -0.956 -1.508 0.415
C -1.898 -2.462 1.135
C -1.928 -3.819 0.440
C -2.306 -3.679 -1.030
C -1.359 -2.724 -1.747
C -1.334 -1.360 -1.067
N 1.315 0.428 0.469
H 5.996 0.679 0.753
H 6.623 1.602 -0.617
H 5.768 0.080 -0.893
H 4.507 2.630 0.251
H 4.292 2.049 -1.398
H 0.518 3.961 -0.680
H -2.367 2.303 2.247
H -3.459 3.531 1.522
H -1.783 3.981 1.944
H 0.072 -1.887 0.458
H -1.598 -2.565 2.178
H -2.901 -2.026 1.140
H -2.628 -4.481 0.951
H -0.940 -4.285 0.514
H -3.327 -3.292 -1.103
H -2.299 -4.655 -1.518
H -0.349 -3.146 -1.743
H -1.652 -2.608 -2.791
H -2.317 -0.887 -1.136
H -0.628 -0.698 -1.574

Harmonic vibrations (cm^-1): 28, 32, 50, 56, 79, 97, 103, 116, 117, 141, 181, 198, 210, 214, 228, 242, 257, 264, 294, 325, 332, 361, 382, 397, 412, 438, 449, 468, 508, 514, 532, 569, 655, 678, 713, 758, 787, 800, 803, 818, 822, 837, 866, 895, 905, 912, 942, 980, 982, 991, 1005, 1014, 1054, 1060, 1074, 1088, 1097, 1124, 1130, 1143, 1173, 1185, 1187, 1216, 1238, 1257, 1284, 1292, 1304, 1308, 1325, 1338, 1343, 1354, 1370, 1376, 1381, 1384, 1389, 1391, 1410, 1426, 1448, 1455, 1474, 1479, 1485, 1491, 1493, 1495, 1497, 1507, 1510, 1528, 1579, 1617, 1759, 3015, 3017, 3019, 3025, 3036, 3040, 3055, 3059, 3068, 3076, 3077, 3080, 3087, 3092, 3114, 3136, 3145, 3165, 3185, 3200
Zero-point energy: 885 kJ/mol
Entropy at 298.15 K (vibrations below 60 cm^-1 counted as 60): 622.4 J/(mol K)
Rotational constants (GHz): 0.312, 0.219, 0.148